Calculated bonds broken and formed (isolated molecules, 298.15 K, bond dissociation enthalpies in kcal/mol, machine-learned potential, ±0.5 kcal/mol)

C#Cc1ccc(Cl)s1 + O (water) → C#Cc1ccc(O)s1 + Cl (hydrogen chloride); broken C-Cl in C#Cc1ccc(Cl)s1 97.5, O-H in O (water) 118.6; formed C-O in C#Cc1ccc(O)s1 110.7, Cl-H in Cl (hydrogen chloride) 103.0; ΔH 216.1 - 213.7 = 2.4 kcal/mol